# Enthalpies of isomers of C11H19ClOS, calculated (isolated molecules, 298.15 K, ±0.6 kcal/mol)

isomer	ΔH relative to the lowest isomer listed (kcal/mol)
OCC[C@H]1S[C@H](Cl)C[C@H]2CCCC[C@H]21	0.0
CS[C@]12CCCO[C@@H]1C[C@@H](Cl)CCC2	10.0